Enthalpies of homolysis (calculated, isolated molecules, 298.15 K, machine-learned potential, ±0.6 kcal/mol):

FC(F)(F)OC(=S)CBr

bond	radicals formed	enthalpy of homolysis (kcal/mol)
C-F	[F] + F[C](F)OC(=S)CBr	125.4
C-O	[O]C(F)(F)F + S=[C]CBr	95.8
C-C	FC(F)(F)O[C]=S + [CH2]Br	85.2
C-H	FC(F)(F)OC(=S)[CH]Br + [H]	84.4
C-O	F[C](F)F + [O]C(=S)CBr	69.6
C-Br	[CH2]C(=S)OC(F)(F)F + [Br]	53.8

C#CC1CCN(S(C)(=O)=O)C(=O)C1

bond	radicals formed	enthalpy of homolysis (kcal/mol)
C-H	[C]#CC1CCN(S(C)(=O)=O)C(=O)C1 + [H]	133.4
C-C	[C]#C + CS(=O)(=O)N1CC[CH]CC1=O	122.4
C-H	C#CC1CCN(S([CH2])(=O)=O)C(=O)C1 + [H]	104.5
C-H	C#CC1[CH]CN(S(C)(=O)=O)C(=O)C1 + [H]	101.3
C-H	C#CC1[CH]C(=O)N(S(C)(=O)=O)CC1 + [H]	94.5
C-H	C#CC1C[CH]N(S(C)(=O)=O)C(=O)C1 + [H]	94.4
C-H	C#C[C]1CCN(S(C)(=O)=O)C(=O)C1 + [H]	86.8
C-S	C#CC1CCN([S](=O)=O)C(=O)C1 + [CH3]	76.1
N-S	C#CC1CC[N]C(=O)C1 + C[S](=O)=O	75.4

CC(=O)OC1CC(C(C)(C)C)OC1=O

bond	radicals formed	enthalpy of homolysis (kcal/mol)
C-H	[CH2]C(C)(C)C1CC(OC(C)=O)C(=O)O1 + [H]	102.0
C-O	C[C]=O + CC(C)(C)C1CC([O])C(=O)O1	99.8
C-H	CC(=O)OC1[CH]C(C(C)(C)C)OC1=O + [H]	98.8
C-H	[CH2]C(=O)OC1CC(C(C)(C)C)OC1=O + [H]	98.6
C-H	CC(=O)OC1C[C](C(C)(C)C)OC1=O + [H]	96.3
C-C	[CH3] + CC(C)(C)C1CC(O[C]=O)C(=O)O1	95.5
C-H	CC(=O)O[C]1CC(C(C)(C)C)OC1=O + [H]	93.0
C-C	C[C](C)C1CC(OC(C)=O)C(=O)O1 + [CH3]	88.0
C-C	CC(=O)OC1C[CH]OC1=O + C[C](C)C	87.7
C-O	CC([O])=O + CC(C)(C)C1C[CH]C(=O)O1	81.3

Cc1ccc(C(CC2CC2)C(=O)O)cc1

bond	radicals formed	enthalpy of homolysis (kcal/mol)
C-H	Cc1c[c]c(C(CC2CC2)C(=O)O)cc1 + [H]	112.7
C-H	Cc1[c]cc(C(CC2CC2)C(=O)O)cc1 + [H]	112.5
O-H	Cc1ccc(C(CC2CC2)C([O])=O)cc1 + [H]	109.5
C-O	Cc1ccc(C([C]=O)CC2CC2)cc1 + [OH]	109.1
C-H	Cc1ccc(C(CC2[CH]C2)C(=O)O)cc1 + [H]	108.9
C-H	Cc1ccc(C(C[C]2CC2)C(=O)O)cc1 + [H]	106.2
C-C	[CH3] + O=C(O)C(CC1CC1)c1cc[c]cc1	103.4
C-C	[CH2]C(C(=O)O)c1ccc(C)cc1 + [CH]1CC1	100.0
C-H	Cc1ccc(C([CH]C2CC2)C(=O)O)cc1 + [H]	97.9
C-C	Cc1cc[c]cc1 + O=C(O)[CH]CC1CC1	96.0
C-H	[CH2]c1ccc(C(CC2CC2)C(=O)O)cc1 + [H]	89.4
C-H	Cc1ccc([C](CC2CC2)C(=O)O)cc1 + [H]	85.4
C-C	Cc1ccc([CH]CC2CC2)cc1 + O=[C]O	80.3
C-C	Cc1ccc([CH]C(=O)O)cc1 + [CH2]C1CC1	70.5

CC(=O)OCC(=O)C=CCC#N

bond	radicals formed	enthalpy of homolysis (kcal/mol)
C-H	CC(=O)OCC(=O)C=[C]CC#N + [H]	110.8
C-H	CC(=O)OCC(=O)[C]=CCC#N + [H]	110.6
C-C	[CH2]C=CC(=O)COC(C)=O + [C]#N	102.9
C-O	C[C]=O + N#CCC=CC(=O)C[O]	100.2
C-H	[CH2]C(=O)OCC(=O)C=CCC#N + [H]	98.8
C-C	CC(=O)OC[C]=O + [CH]=CCC#N	97.8
C-C	[CH3] + N#CCC=CC(=O)CO[C]=O	96.3
C-C	[CH]=CC(=O)COC(C)=O + [CH2]C#N	93.6
C-H	CC(=O)O[CH]C(=O)C=CCC#N + [H]	88.6
C-C	[CH2]OC(C)=O + N#CCC=C[C]=O	82.4
C-O	CC([O])=O + [CH2]C(=O)C=CCC#N	80.7
C-H	CC(=O)OCC(=O)C=C[CH]C#N + [H]	80.2

O=C(O)CCC(=O)NCCCl

bond	radicals formed	enthalpy of homolysis (kcal/mol)
N-H	O=C(O)CCC(=O)[N]CCCl + [H]	111.1
O-H	[O]C(=O)CCC(=O)NCCCl + [H]	111.0
C-O	O=[C]CCC(=O)NCCCl + [OH]	110.7
C-N	O=[C]CCC(=O)O + [NH]CCCl	99.8
C-H	O=C(O)CCC(=O)NC[CH]Cl + [H]	99.2
C-N	[NH]C(=O)CCC(=O)O + [CH2]CCl	98.1
C-H	O=C(O)C[CH]C(=O)NCCCl + [H]	96.7
C-C	O=[C]O + [CH2]CC(=O)NCCCl	95.3
C-H	O=C(O)CCC(=O)N[CH]CCl + [H]	93.8
C-H	O=C(O)[CH]CC(=O)NCCCl + [H]	93.8
C-C	[CH2]CC(=O)O + O=[C]NCCCl	90.7
C-Cl	[CH2]CNC(=O)CCC(=O)O + [Cl]	86.7
C-C	[CH2]C(=O)O + [CH2]C(=O)NCCCl	84.8
C-C	[CH2]NC(=O)CCC(=O)O + [CH2]Cl	83.5